Geometry (computed, isolated molecules, Å, at the energy minimum)

24
C9H8FNO5
C 0.09 -1.29 -0.70
C 0.54 2.18 -0.99
C 0.88 -0.90 1.55
C -0.72 4.05 -1.49
O 1.41 1.75 -0.08
H 0.13 -1.06 -1.75
N -1.80 -3.49 1.64
H 2.84 0.38 0.23
H -1.39 3.34 -1.98
H -0.09 -2.07 3.09
O 0.13 3.40 -0.59
O 0.19 1.61 -1.98
C -0.85 -2.49 1.13
H 1.53 -0.38 2.23
C -0.02 -1.84 2.04
F 0.02 4.67 -2.45
C 1.90 0.41 -0.32
C 0.94 -0.62 0.18
H -1.25 4.81 -0.92
H -1.47 -2.77 -0.89
O -2.51 -4.05 0.83
C -0.81 -2.24 -0.23
O -1.81 -3.69 2.85
H 2.10 0.29 -1.38

Structure: O=C(OCF)OCc1ccc([N+](=O)[O-])cc1

13
C3H5BrO4
O 0.60 0.85 -0.27
H 2.47 -2.17 0.61
C 0.05 -0.18 0.04
H -3.05 0.51 0.05
O 0.67 -1.35 0.28
O -1.25 -0.36 0.20
C -2.02 0.84 -0.04
Br 2.48 -1.62 -1.81
H -1.79 1.17 -1.06
C 2.06 -1.33 0.06
H -0.93 2.20 0.69
H 2.50 -0.38 0.34
O -1.79 1.82 0.90

Structure: O=C(OCO)OCBr

26
C10H12O4
H 0.22 1.21 0.04
C 2.64 -0.26 0.26
H 0.43 -1.24 -0.32
C -3.34 0.17 -1.55
H -0.28 0.93 1.71
H 4.53 1.29 -0.42
O 5.15 -0.56 -1.07
H -4.83 -0.30 1.45
C -4.35 -0.08 -0.63
C -0.30 0.52 0.70
H -5.36 -0.24 -0.97
C -2.03 0.38 -1.12
H 5.74 0.41 0.58
C 4.86 0.32 -0.05
C -4.05 -0.12 0.73
H -3.56 0.20 -2.61
C 0.42 -0.81 0.69
O 3.84 -0.18 0.84
H -1.25 0.57 -1.84
O 2.41 0.01 -0.89
H -2.52 0.07 2.22
O 1.77 -0.69 1.16
H 4.40 -0.53 -1.68
C -2.74 0.10 1.16
H -0.05 -1.51 1.37
C -1.72 0.35 0.24

Structure: O=C(OCO)OCCc1ccccc1

16
C3H8O4Si
H 3.12 0.58 -0.65
C 2.97 0.25 0.38
H -3.14 -1.56 1.16
O -0.38 -0.57 0.01
H -1.77 0.97 0.17
C 0.69 0.20 -0.02
O 0.72 1.36 -0.39
H -4.23 -0.50 -0.71
H -1.48 0.40 -1.46
O 2.98 1.30 1.27
H 3.72 -0.46 0.68
C -1.60 0.08 -0.43
H -2.73 -2.35 -1.08
H 2.40 1.98 0.91
Si -3.00 -1.17 -0.25
O 1.74 -0.49 0.41

Structure: O=C(OCO)OC[SiH3]

20
C7H8O5
H 3.46 -1.31 -0.55
H -3.81 2.12 0.97
C -1.96 2.60 -0.20
C 0.92 -1.14 0.15
H -2.00 -1.61 -0.97
C -1.59 0.43 -0.56
C -1.08 1.66 -0.82
H -1.88 3.67 -0.19
C 2.94 -1.32 1.27
C -1.15 -0.94 -0.89
H 3.28 -1.79 2.19
H 2.98 -0.24 1.33
H -0.18 1.86 -1.38
C -2.94 1.86 0.39
O 1.55 -1.70 1.18
O -2.73 0.54 0.18
O 1.44 -0.41 -0.66
O 3.69 -1.82 0.23
O -0.35 -1.52 0.16
H -0.58 -0.94 -1.82

Structure: O=C(OCO)OCc1ccco1

30
C12H14O4
H 4.68 -0.52 3.82
H 2.88 -1.65 1.55
C -2.91 -1.58 -3.45
H 1.25 1.10 3.51
H 1.09 -0.55 2.92
O -0.61 1.53 0.22
H -0.63 1.27 -2.17
H -3.84 -1.48 -1.51
C -1.93 -1.05 -4.29
C -3.08 -1.08 -2.17
H -0.36 0.40 -4.46
C -1.29 0.50 -2.53
H -2.53 1.88 0.87
C 3.59 -0.92 1.92
H -2.11 2.35 -0.82
O 1.04 0.92 1.46
H 3.55 1.23 2.44
C -1.13 -0.01 -3.82
H 4.48 -0.80 1.32
H 3.09 -1.39 4.04
C 3.71 -0.76 3.41
H -3.54 -2.39 -3.80
C -2.01 1.60 -0.04
C -0.28 1.04 1.42
O -2.53 0.38 -0.43
C -2.28 -0.04 -1.72
C 1.54 0.42 2.72
H -1.79 -1.44 -5.29
O -1.05 0.77 2.30
C 3.02 0.30 2.59

Structure: O=C(OCOc1ccccc1)OCC1CC1